**Proton affinities (calculated, isolated molecules, 298.15 K, from a machine-learned potential, ±0.6 kcal/mol)**

C=CCCOP(=O)(O)OP(=O)(O)O:

ion formed: atom | proton affinity (kcal/mol)
- C=CCCOP(O)(=[OH+])OP(=O)(O)O: O | 210.4
- C=CCCOP(=O)(O)OP(O)(O)=[OH+]: O | 209.6
- C=CCCOP(=O)(O)[OH+]P(=O)(O)O: O | 173.6

CC#CCOP(=O)(O)OP(=O)(O)O:

- CC#CCOP(O)(=[OH+])OP(=O)(O)O: O | 208.5
- CC#CCOP(=O)(O)OP(O)(O)=[OH+]: O | 204.8
- CC#CCOP(=O)(O)[OH+]P(=O)(O)O: O | 173.5

CC(=O)CCOP(=O)(O)OP(=O)(O)O:

- CC(=O)CCOP(O)(=[OH+])OP(=O)(O)O: O | 218.2
- CC(=O)CCOP(=O)(O)OP(O)(O)=[OH+]: O | 217.7
- CC(=[OH+])CCOP(=O)(O)OP(=O)(O)O: O | 217.3

CC(=O)NCOP(=O)(O)OP(=O)(O)O:

- CC(=O)NCOP(O)(=[OH+])OP(=O)(O)O: O | 218.6
- CC(=[OH+])NCOP(=O)(O)OP(=O)(O)O: O | 215.1
- CC(=O)NCOP(=O)(O)OP(O)(O)=[OH+]: O | 214.9

CC(C)COP(=O)(O)OP(=O)(O)O:

- CC(C)COP(O)(=[OH+])OP(=O)(O)O: O | 206.1
- CC(C)COP(=O)(O)OP(O)(O)=[OH+]: O | 204.3
- CC(C)COP(=O)(O)[OH+]P(=O)(O)O: O | 168.4

COC(=O)COP(=O)(O)OP(=O)(O)O:

- COC(=O)COP(=O)(O)OP(O)(O)=[OH+]: O | 213.3
- COC(=O)COP(O)(=[OH+])OP(=O)(O)O: O | 211.0
- COC(=[OH+])COP(=O)(O)OP(=O)(O)O: O | 207.5

COCOP(=O)(O)OP(=O)(O)O:

- COCOP(=O)(O)OP(O)(O)=[OH+]: O | 211.1
- COCOP(O)(=[OH+])OP(=O)(O)O: O | 209.9
- COCOP(=O)(O)[OH+]P(=O)(O)O: O | 169.5

COP(=O)(O)OP(=O)(O)O:

- COP(O)(=[OH+])OP(=O)(O)O: O | 204.6
- COP(=O)(O)OP(O)(O)=[OH+]: O | 202.7
- COP(=O)(O)[OH+]P(=O)(O)O: O | 165.8

COc1ccc(COP(=O)(O)OP(=O)(O)O)cc1:

- COc1ccc(COP(=O)(O)OP(O)(O)=[OH+])cc1: O | 216.1
- COc1ccc(COP(O)(=[OH+])OP(=O)(O)O)cc1: O | 212.6
- COc1ccc(COP(=O)(O)[OH+]P(=O)(O)O)cc1: O | 179.0

CS(=O)COP(=O)(O)OP(=O)(O)O:

- CS(=O)COP(=O)(O)OP(O)(O)=[OH+]: O | 213.2
- CS(=[OH+])COP(=O)(O)OP(=O)(O)O: O | 212.2
- CS(=O)COP(O)(=[OH+])OP(=O)(O)O: O | 208.8

CSCOP(=O)(O)OP(=O)(O)O:

- CSCOP(=O)(O)OP(O)(O)=[OH+]: O | 210.3
- C[SH+]COP(=O)(O)OP(=O)(O)O: S | 202.5
- CSCOP(O)(=[OH+])OP(=O)(O)O: O | 202.5

C[Si](C)(C)COP(=O)(O)OP(=O)(O)O:

- C[Si](C)(C)COP(O)(=[OH+])OP(=O)(O)O: O | 208.8
- C[Si](C)(C)COP(=O)(O)OP(O)(O)=[OH+]: O | 206.2
- C[Si](C)(C)COP(=O)(O)[OH+]P(=O)(O)O: O | 170.2